**Bonds broken and formed (calculated, gas phase, 298.15 K, bond dissociation enthalpies in kJ/mol, ±2 kJ/mol)**

CS(=O)(=O)C1C=C(C(F)F)C1 + hydrogen peroxide (OO) → CS(=O)(=O)C1C=C(O)C1 + OC(F)F: ΔH -296.5 kJ/mol
  broken: C-C in CS(=O)(=O)C1C=C(C(F)F)C1 445.1, O-O in hydrogen peroxide (OO) 209.5
  formed: C-O in CS(=O)(=O)C1C=C(O)C1 483.0, C-O in OC(F)F 468.1